**Isomers (computed, isolated molecules, 298.15 K)**

**C13H14F3N6OP (±0.3 kcal/mol)**

isomer: relative enthalpy (kcal/mol)
- CC(=O)[C@@H]1C[C@]1(Nc1nncc2nnnc(C(F)(F)F)c12)P(C)C: 4.6
- CC(=O)[C@@H]1C[C@@]1(Nc1nncc2nnnc(C(F)(F)F)c12)P(C)C: 0.0

**C5H4BrF3O2 (±0.2 kcal/mol)**

- O=C(/C=C(/O)Br)CC(F)(F)F: 10.9
- O=C(/C=C(\O)Br)CC(F)(F)F: 0.0

**C13H22BN3O6 (±0.3 kcal/mol)**

- N#COB(OC(N)=O)[C@@H]1O[C@@H]([C@H](CCO)[C@@H]2CCCO2)C[C@@H]1N: 1.0
- N#COB(OC(N)=O)[C@@H]1O[C@H]([C@@H](CCO)[C@@H]2CCCO2)C[C@@H]1N: 0.6
- N#COB(OC(N)=O)[C@@H]1O[C@H]([C@H](CCO)[C@@H]2CCCO2)C[C@H]1N: 0.3
- N#COB(OC(N)=O)[C@@H]1O[C@@H]([C@H](CCO)[C@H]2CCCO2)C[C@H]1N: 0.0

**C15H25N3O3S2 (±1 kcal/mol)**

- C=C(/C=N/O)[C@@]1(/C=C(\[C@H]2CCCCN2)S(N)(=O)=O)CCCSC1: 46.5
- CC(C)CCO[C@@H]1[C@@H]2S[C@@H]2N[C@@H]1OC(=O)[C@]12CCN[C@H]1SNC2: 9.7
- O=S(=O)(Nc1cn[nH]c1)[C@@H]1CCSC[C@H]1COC1CCCCC1: 0.0

**C11H15N5O3S (±0.9 kcal/mol)**

- O=C(Cc1nnns1)OC(=O)[C@@H]1CCC[C@@H]2CNN[C@@H]21: 29.7
- C=C[C@@H]1CC[C@@](C(N)=O)(C(=O)N(C)c2nnns2)OC1: 21.2
- Cc1ccncc1N(C)c1c(S(N)(=O)=O)n[nH]c1CO: 18.1
- O=C(OCNC(=O)[C@@]12CCC[C@@H]1SCN2)n1ccnn1: 0.0

**C9H14N2O2 (±0.2 kcal/mol)**

- CCO[C@@H]1c2c[nH]cc2[C@H](O)[C@H]1N: 1.6
- CCO[C@@H]1c2c[nH]cc2[C@@H](O)[C@H]1N: 1.2
- CCO[C@@H]1c2c[nH]cc2[C@@H](O)[C@@H]1N: 0.5
- CCO[C@@H]1c2c[nH]cc2[C@H](O)[C@@H]1N: 0.0

**C11H19NO2S (±0.2 kcal/mol)**

- O=C(OCCC[C@@H]1CCCN1)[C@H]1CCS1: 1.0
- O=C(OCCC[C@@H]1CCCN1)[C@@H]1CCS1: 0.0

**C5H4N6O3S2 (±0.3 kcal/mol)**

- NS(=O)(=O)c1nsnc1/C=N\c1nnco1: 0.9
- NS(=O)(=O)c1nsnc1/C=N/c1nnco1: 0.0